Bonds broken and formed (calculated, gas phase, 298.15 K, bond dissociation enthalpies in kJ/mol, from a machine-learned potential, ±1.9 kJ/mol):

CCC=C=CCC + Cl -> CCC=C=CCCCl + [H][H]: ΔH 67 kJ/mol
  broken: C-H in CCC=C=CCC 425, Cl-H in Cl 431
  formed: C-Cl in CCC=C=CCCCl 354, H-H in [H][H] 435